## Computed enthalpies of homolysis (isolated molecules, 298.15 K, ±0.5 kcal/mol)

### c1ccc(Cc2nc3ccccc3[nH]2)cc1

bond	radicals formed	enthalpy of homolysis (kcal/mol)
C-C	[c]1ccccc1 + [CH2]c1nc2ccccc2[nH]1	92.0
C-C	[CH2]c1ccccc1 + [c]1nc2ccccc2[nH]1	97.8
C-H	[c]1ccc(Cc2nc3ccccc3[nH]2)cc1 + [H]	113.0
C-H	[c]1cccc(Cc2nc3ccccc3[nH]2)c1 + [H]	112.7
C-H	[c]1ccccc1Cc1nc2ccccc2[nH]1 + [H]	112.6
C-H	[CH](c1ccccc1)c1nc2ccccc2[nH]1 + [H]	83.0
C-H	[c]1cccc2[nH]c(Cc3ccccc3)nc12 + [H]	114.4
C-H	[c]1ccc2[nH]c(Cc3ccccc3)nc2c1 + [H]	113.0
C-H	[c]1ccc2nc(Cc3ccccc3)[nH]c2c1 + [H]	113.1
C-H	[c]1cccc2nc(Cc3ccccc3)[nH]c12 + [H]	113.3
N-H	c1ccc(CC2=Nc3ccccc3[N]2)cc1 + [H]	99.6

### N#CNC(=O)C1CCCC1O

bond	radicals formed	enthalpy of homolysis (kcal/mol)
C-N	[C]#N + [NH]C(=O)C1CCCC1O	120.3
C-N	N#C[NH] + O=[C]C1CCCC1O	86.2
C-C	N#CN[C]=O + OC1[CH]CCC1	92.3
C-O	N#CNC(=O)C1[CH]CCC1 + [OH]	95.3
N-H	N#C[N]C(=O)C1CCCC1O + [H]	103.1
C-H	N#CNC(=O)[C]1CCCC1O + [H]	91.9
C-H	N#CNC(=O)C1[CH]CCC1O + [H]	98.2
C-H	N#CNC(=O)C1C[CH]CC1O + [H]	97.4
C-H	N#CNC(=O)C1CC[CH]C1O + [H]	98.5
C-H	N#CNC(=O)C1CCC[C]1O + [H]	94.5
O-H	N#CNC(=O)C1CCCC1[O] + [H]	107.4

### CS(=O)(=O)c1csc(C=O)n1

bond	radicals formed	enthalpy of homolysis (kcal/mol)
C-S	[CH3] + O=Cc1nc([S](=O)=O)cs1	73.9
C-S	C[S](=O)=O + O=Cc1n[c]cs1	81.8
C-C	CS(=O)(=O)c1cs[c]n1 + [CH]=O	97.4
C-H	[CH2]S(=O)(=O)c1csc(C=O)n1 + [H]	104.8
C-H	CS(=O)(=O)c1[c]sc(C=O)n1 + [H]	120.9
C-H	CS(=O)(=O)c1csc([C]=O)n1 + [H]	93.1